Calculated bonds broken and formed (gas phase, 298.15 K, bond dissociation enthalpies in kJ/mol, ±2 kJ/mol)

NC(=O)C1OC1CF + OO → O=C(O)C1OC1CF + NO; broken C-N in NC(=O)C1OC1CF 429.1, O-O in OO 209.5; formed C-O in O=C(O)C1OC1CF 458.8, N-O in NO 265.9; ΔH 638.6 - 724.7 = -86.1 kJ/mol